Acidities (calculated, gas phase, 298.15 K, ±2 kJ/mol)

C#Cc1cc(C(C)(C)C)cc(C(F)(F)F)n1

ion formed	atom	deprotonation enthalpy (kJ/mol)
[C-]#Cc1cc(C(C)(C)C)cc(C(F)(F)F)n1	C	1518

O=C(Cc1ccccc1)NC[N+](=O)[O-]

ion formed	atom	deprotonation enthalpy (kJ/mol)
O=C(Cc1ccccc1)[N-]C[N+](=O)[O-]	N	1430
O=C(Cc1ccccc1)N[CH-][N+](=O)[O-]	C	1443
O=C([CH-]c1ccccc1)NC[N+](=O)[O-]	C	1465

OCOCn1cnnn1

ion formed	atom	deprotonation enthalpy (kJ/mol)
[O-]COCn1cnnn1	O	1431

C=CCC(N)(C#N)C(=C)C

ion formed	atom	deprotonation enthalpy (kJ/mol)
C=CCC([NH-])(C#N)C(=C)C	N	1563